Effects of one substituent (calculated, gas phase, 298.15 K, machine-learned potential, ±0.4 kcal/mol)

**Addition of methanol to the carbonyl group with CO**

| substituent | molecule | product | reaction enthalpy (kcal/mol) |
| --- | --- | --- | --- |
| bromo | O=C(CS)CBr | COC(O)(CS)CBr | -13.5 |
| methoxycarbonyl | COC(=O)CC(=O)CS | COC(=O)CC(O)(CS)OC | -13.5 |
| acetamido | CC(=O)NCC(=O)CS | COC(O)(CS)CNC(C)=O | -13.0 |
| amino | NCC(=O)CS | COC(O)(CN)CS | -13.0 |
| mercapto | O=C(CS)CS | COC(O)(CS)CS | -12.5 |
| cyclopropyl | O=C(CS)CC1CC1 | COC(O)(CS)CC1CC1 | -12.3 |
| aminomethyl | NCCC(=O)CS | COC(O)(CS)CCN | -10.3 |
| methylthio | CSCC(=O)CS | COC(O)(CS)CSC | -8.9 |

**Bond dissociation enthalpy**

| substituent | molecule | product | bond dissociation enthalpy (kcal/mol) |
| --- | --- | --- | --- |
| phosphono | CCCCP(=O)(O)O | [CH2]C + [CH2]CP(=O)(O)O | 88.1 |
| amino | CCCCN | [CH2]C + [CH2]CN | 88.6 |
| azidocarbonyl | CCCCC(=O)N=[N+]=[N-] | [CH2]C + [CH2]CC(=O)N=[N+]=[N-] | 88.9 |
| diazomethyl | CCCCC=[N+]=[N-] | [CH2]C + [CH2]CC=[N+]=[N-] | 89.1 |
| peroxycarboxy | CCCCC(=O)OO | [CH2]C + [CH2]CC(=O)OO | 89.7 |
| methylperoxy | CCCCOOC | [CH2]C + [CH2]COOC | 89.7 |
| azido | CCCCN=[N+]=[N-] | [CH2]C + [CH2]CN=[N+]=[N-] | 89.8 |
| phosphonooxy | CCCCOP(=O)(O)O | [CH2]C + [CH2]COP(=O)(O)O | 90.1 |

| substituent | molecule | product | bond dissociation enthalpy (kcal/mol) |
| --- | --- | --- | --- |
| benzyl | CSC1CN(Cc2ccccc2)CCO1 | CS[C]1CN(Cc2ccccc2)CCO1 + [H] | 92.5 |
| chloro | CSC1CN(Cl)CCO1 | CS[C]1CN(Cl)CCO1 + [H] | 92.6 |
| hydroxy | CSC1CN(O)CCO1 | CS[C]1CN(O)CCO1 + [H] | 92.8 |
| isopropyl | CSC1CN(C(C)C)CCO1 | CS[C]1CN(C(C)C)CCO1 + [H] | 92.8 |
| cyclopropyl | CSC1CN(C2CC2)CCO1 | CS[C]1CN(C2CC2)CCO1 + [H] | 93.1 |
| formyl | CSC1CN(C=O)CCO1 | CS[C]1CN(C=O)CCO1 + [H] | 93.2 |
| phenyl | CSC1CN(c2ccccc2)CCO1 | CS[C]1CN(c2ccccc2)CCO1 + [H] | 93.3 |
| acetyl | CSC1CN(C(C)=O)CCO1 | CS[C]1CN(C(C)=O)CCO1 + [H] | 93.3 |